## Computed conformers (isolated molecules, atoms numbered as in the SMILES, hydrogens last, machine-learned potential, ±0.4 kJ/mol)

### CCOB(OC(F)(F)F)c1cnsc1

conformer	shape	ΔE (kJ/mol)
1	C1-C2-O3-B4 -167°; C2-O3-B4-O5 177°; O3-B4-O5-C6 -1°; B4-O5-C6-F7 -60°; O3-B4-C10-C11 -12°	0.00
2	C1-C2-O3-B4 -96°; C2-O3-B4-O5 -176°; O3-B4-O5-C6 2°; B4-O5-C6-F7 -62°; O3-B4-C10-C11 -161°	1.81
3	C1-C2-O3-B4 -111°; C2-O3-B4-O5 -175°; O3-B4-O5-C6 -170°; B4-O5-C6-F7 168°; O3-B4-C10-C11 51°	11.12
4	C1-C2-O3-B4 144°; C2-O3-B4-O5 -173°; O3-B4-O5-C6 -171°; B4-O5-C6-F7 168°; O3-B4-C10-C11 45°	11.46

### ClCCCc1ccccc1

conformer	shape	ΔE (kJ/mol)
1	Cl1-C2-C3-C4 64°; C2-C3-C4-C5 60°; C3-C4-C5-C6 -102°	0.00
2	Cl1-C2-C3-C4 -65°; C2-C3-C4-C5 -176°; C3-C4-C5-C6 92°	3.96
3	Cl1-C2-C3-C4 178°; C2-C3-C4-C5 62°; C3-C4-C5-C6 -109°	4.44
4	Cl1-C2-C3-C4 -76°; C2-C3-C4-C5 72°; C3-C4-C5-C6 -112°	14.64

### CC(=O)Nc1cccc(C(=O)CO)c1

conformer	shape	ΔE (kJ/mol)
1	C1-C2-N4-C5 -178°; C2-N4-C5-C6 -2°; C8-C9-C10-O11 179°; C9-C10-C12-O13 -180°; C10-C12-O13-H24 0°; hydrogen bond O13-H···O11 1.99 Å	0.00
2	C1-C2-N4-C5 -178°; C2-N4-C5-C6 179°; C8-C9-C10-O11 0°; C9-C10-C12-O13 -180°; C10-C12-O13-H24 0°; hydrogen bond O13-H···O11 1.99 Å	0.72
3	C1-C2-N4-C5 -177°; C2-N4-C5-C6 -2°; C8-C9-C10-O11 -1°; C9-C10-C12-O13 180°; C10-C12-O13-H24 0°; hydrogen bond O13-H···O11 1.99 Å	3.94
4	C1-C2-N4-C5 -177°; C2-N4-C5-C6 177°; C8-C9-C10-O11 180°; C9-C10-C12-O13 180°; C10-C12-O13-H24 0°; hydrogen bond O13-H···O11 1.98 Å	6.24

### NC[C@](CO)(c1nnns1)C(F)(F)F

conformer	shape	ΔE (kJ/mol)
1	H15-N1-C2-C3 -160°; N1-C2-C3-C4 56°; C2-C3-C4-O5 -73°; C3-C4-O5-H21 53°; C2-C3-C6-N7 -1°; hydrogen bond O5-H···N1 1.95 Å	0.00
2	H15-N1-C2-C3 -156°; N1-C2-C3-C4 172°; C2-C3-C4-O5 -64°; C3-C4-O5-H21 -77°; C2-C3-C6-N7 137°; hydrogen bond O5-H···N7 2.23 Å	0.69
3	H15-N1-C2-C3 72°; N1-C2-C3-C4 41°; C2-C3-C4-O5 39°; C3-C4-O5-H21 -71°; C2-C3-C6-N7 20°; hydrogen bond O5-H···N1 2.14 Å	8.15
4	H15-N1-C2-C3 65°; N1-C2-C3-C4 -44°; C2-C3-C4-O5 -48°; C3-C4-O5-H21 -71°; C2-C3-C6-N7 102°; hydrogen bond O5-H···N7 2.14 Å	8.27
5	H15-N1-C2-C3 69°; N1-C2-C3-C4 74°; C2-C3-C4-O5 -57°; C3-C4-O5-H21 -72°; C2-C3-C6-N7 111°; hydrogen bond N1-H···O5 2.25 Å; hydrogen bond O5-H···N7 2.12 Å	10.77

### C=C[C@H](C=O)OC(=O)CP(C)C

conformer	shape	ΔE (kJ/mol)
1	C1-C2-C3-C4 -104°; C2-C3-C4-O5 -106°; C2-C3-O6-C7 -171°; C3-O6-C7-O8 1°; O6-C7-C9-P10 90°	0.00
2	C1-C2-C3-C4 120°; C2-C3-C4-O5 71°; C2-C3-O6-C7 -173°; C3-O6-C7-O8 -3°; O6-C7-C9-P10 -96°	3.22
3	C1-C2-C3-C4 -104°; C2-C3-C4-O5 -110°; C2-C3-O6-C7 -169°; C3-O6-C7-O8 4°; O6-C7-C9-P10 -96°	8.99
4	C1-C2-C3-C4 17°; C2-C3-C4-O5 -112°; C2-C3-O6-C7 -163°; C3-O6-C7-O8 4°; O6-C7-C9-P10 -97°	10.16
5	C1-C2-C3-C4 -122°; C2-C3-C4-O5 81°; C2-C3-O6-C7 -88°; C3-O6-C7-O8 -1°; O6-C7-C9-P10 -99°	10.42

### OCCN1CC[C@H](NO)[C@H]1C(F)(F)F

conformer	shape	ΔE (kJ/mol)
1	H15-O1-C2-C3 -56°; O1-C2-C3-N4 54°; C2-C3-N4-C5 -123°; C6-C7-N8-O9 -66°; C7-N8-O9-H26 128°	0.00
2	H15-O1-C2-C3 -38°; O1-C2-C3-N4 56°; C2-C3-N4-C5 71°; C6-C7-N8-O9 57°; C7-N8-O9-H26 123°; hydrogen bond O1-H···N4 2.26 Å	1.97
3	H15-O1-C2-C3 180°; O1-C2-C3-N4 72°; C2-C3-N4-C5 -77°; C6-C7-N8-O9 -70°; C7-N8-O9-H26 125°	3.88
4	H15-O1-C2-C3 37°; O1-C2-C3-N4 -57°; C2-C3-N4-C5 164°; C6-C7-N8-O9 58°; C7-N8-O9-H26 123°; hydrogen bond O1-H···N4 2.30 Å	4.46
5	H15-O1-C2-C3 73°; O1-C2-C3-N4 175°; C2-C3-N4-C5 -164°; C6-C7-N8-O9 -167°; C7-N8-O9-H26 -120°	9.53